## Calculated conformers (gas phase, atoms numbered as in the SMILES, hydrogens last, from a machine-learned potential, ±0.4 kJ/mol)

### NC[C@H]1CCCCC[C@H](C(=O)c2ccccc2)[C@H]1/C=N/O

conformer	shape	energy above the lowest (kJ/mol)
1	H22-N1-C2-C3 58°; N1-C2-C3-C4 57°; C8-C9-C10-O11 -118°; C9-C10-C12-C13 -158°; C9-C18-C19-N20 -4°	0.00
2	H22-N1-C2-C3 69°; N1-C2-C3-C4 61°; C8-C9-C10-O11 -90°; C9-C10-C12-C13 -4°; C9-C18-C19-N20 -119°	1.00
3	H22-N1-C2-C3 -164°; N1-C2-C3-C4 177°; C8-C9-C10-O11 120°; C9-C10-C12-C13 0°; C9-C18-C19-N20 -127°	1.69
4	H22-N1-C2-C3 -177°; N1-C2-C3-C4 55°; C8-C9-C10-O11 -90°; C9-C10-C12-C13 -155°; C9-C18-C19-N20 7°	1.75
5	H22-N1-C2-C3 66°; N1-C2-C3-C4 61°; C8-C9-C10-O11 -96°; C9-C10-C12-C13 1°; C9-C18-C19-N20 -155°	3.58

### NC[C@H]1CCCCC[C@@H](C(=O)c2ccccc2)[C@H]1/C=N/O

conformer	shape	energy above the lowest (kJ/mol)
1	H22-N1-C2-C3 153°; N1-C2-C3-C4 168°; C8-C9-C10-O11 25°; C9-C10-C12-C13 -179°; C9-C18-C19-N20 -128°	0.00
2	H22-N1-C2-C3 71°; N1-C2-C3-C4 66°; C8-C9-C10-O11 21°; C9-C10-C12-C13 -169°; C9-C18-C19-N20 -109°	0.02
3	H22-N1-C2-C3 72°; N1-C2-C3-C4 71°; C8-C9-C10-O11 27°; C9-C10-C12-C13 -179°; C9-C18-C19-N20 129°	1.19
4	H22-N1-C2-C3 -65°; N1-C2-C3-C4 64°; C8-C9-C10-O11 20°; C9-C10-C12-C13 -169°; C9-C18-C19-N20 -120°	4.56
5	H22-N1-C2-C3 169°; N1-C2-C3-C4 169°; C8-C9-C10-O11 -123°; C9-C10-C12-C13 10°; C9-C18-C19-N20 -123°	9.38

### C[P@](CF)c1cccnn1

conformer	shape	energy above the lowest (kJ/mol)
1	C1-P2-C3-F4 -46°; C1-P2-C5-C6 -19°	0.00
2	C1-P2-C3-F4 -177°; C1-P2-C5-C6 -156°	5.02

18
C[P@](CF)c1cccnn1 conformer 1, 0.00 kJ/mol
C 0.7467 -1.6958 -1.4895
P 0.6537 -1.5543 0.3367
C -1.0827 -2.1090 0.5899
F -1.9775 -1.5141 -0.2948
C 0.3505 0.2409 0.5421
C 0.6135 1.2128 -0.4271
C 0.3612 2.5240 -0.0893
C -0.1415 2.7691 1.1851
N -0.3756 1.8117 2.0798
N -0.1180 0.5478 1.7576
H 0.7336 -2.7551 -1.7439
H -0.0836 -1.2003 -1.9892
H 1.6918 -1.2869 -1.8439
H -1.1402 -3.1883 0.4466
H -1.3822 -1.8520 1.6043
H 0.9894 0.9424 -1.4027
H 0.5329 3.3363 -0.7803
H -0.3721 3.7707 1.5188

18
C[P@](CF)c1cccnn1 conformer 2, 5.02 kJ/mol
C 2.5364 0.2019 0.0209
P 1.1563 -0.0306 -1.1625
C 0.7499 1.7649 -1.3604
F -0.3526 1.9143 -2.1900
C -0.2142 -0.4480 -0.0057
C -1.3128 -1.1741 -0.4765
C -2.3241 -1.4461 0.4168
C -2.1558 -0.9858 1.7201
N -1.0917 -0.2992 2.1298
N -0.1220 -0.0243 1.2580
H 2.2793 0.8936 0.8196
H 3.4062 0.5601 -0.5284
H 2.7845 -0.7611 0.4628
H 0.5185 2.2213 -0.3971
H 1.5976 2.2759 -1.8188
H -1.3469 -1.4988 -1.5069
H -3.2097 -1.9962 0.1346
H -2.8988 -1.1679 2.4837

### CC(=O)Nc1cc2c(c(C(=O)OC3CCCC3)c1)CCCC2

conformer	shape	energy above the lowest (kJ/mol)
1	C1-C2-N4-C5 -179°; C2-N4-C5-C6 179°; C8-C9-C10-O11 -30°; C9-C10-O12-C13 170°; C10-O12-C13-C14 170°	0.00
2	C1-C2-N4-C5 180°; C2-N4-C5-C6 -2°; C8-C9-C10-O11 -152°; C9-C10-O12-C13 180°; C10-O12-C13-C14 -168°	0.63
3	C1-C2-N4-C5 -178°; C2-N4-C5-C6 -1°; C8-C9-C10-O11 -23°; C9-C10-O12-C13 176°; C10-O12-C13-C14 82°	1.27
4	C1-C2-N4-C5 178°; C2-N4-C5-C6 0°; C8-C9-C10-O11 -149°; C9-C10-O12-C13 -179°; C10-O12-C13-C14 82°	1.77
5	C1-C2-N4-C5 178°; C2-N4-C5-C6 1°; C8-C9-C10-O11 20°; C9-C10-O12-C13 -177°; C10-O12-C13-C14 76°	3.97

### Nc1ccc([C@H]2NC(=O)[C@H]2c2cccs2)cc1

conformer	shape	energy above the lowest (kJ/mol)
1	H18-N1-C2-C3 -27°; C4-C5-C6-N7 -34°; C8-C10-C11-C12 -7°	0.00
2	H18-N1-C2-C3 -27°; C4-C5-C6-N7 148°; C8-C10-C11-C12 -7°	0.41
3	H18-N1-C2-C3 -157°; C4-C5-C6-N7 -32°; C8-C10-C11-C12 172°	5.12
4	H18-N1-C2-C3 157°; C4-C5-C6-N7 177°; C8-C10-C11-C12 -148°	6.62

### O=C(CCF)O/N=C/c1ccncc1

conformer	shape	energy above the lowest (kJ/mol)
1	O1-C2-C3-C4 2°; C2-C3-C4-F5 180°; O1-C2-O6-N7 1°; C2-O6-N7-C8 -178°; N7-C8-C9-C10 180°	0.00
2	O1-C2-C3-C4 -40°; C2-C3-C4-F5 -70°; O1-C2-O6-N7 -4°; C2-O6-N7-C8 171°; N7-C8-C9-C10 -1°	0.16
3	O1-C2-C3-C4 0°; C2-C3-C4-F5 -180°; O1-C2-O6-N7 180°; C2-O6-N7-C8 180°; N7-C8-C9-C10 0°	0.37
4	O1-C2-C3-C4 -11°; C2-C3-C4-F5 -73°; O1-C2-O6-N7 -175°; C2-O6-N7-C8 -178°; N7-C8-C9-C10 -179°	3.49